Molecules relaxed and distorted: calculated positions (Å); atoms in the order of the SMILES, hydrogens last

FC(F)(F)OC#CCc1ccccc1

37.5 kJ/mol higher:
F1: at (0.499, 4.367, 1.538)
C2: at (-0.637, 3.838, 1.749)
F3: at (-0.569, 2.781, 2.608)
F4: at (-1.513, 4.694, 2.243)
O5: at (-1.277, 3.414, 0.576)
C6: at (-0.556, 2.457, -0.052)
C7: at (0.006, 1.619, -0.669)
C8: at (0.666, 0.543, -1.433)
C9: at (0.387, -0.811, -0.870)
C10: at (1.203, -1.308, 0.187)
C11: at (0.920, -2.562, 0.740)
C12: at (-0.128, -3.330, 0.211)
C13: at (-0.922, -2.858, -0.834)
C14: at (-0.589, -1.600, -1.399)
H15: at (0.388, 0.578, -2.474)
H16: at (1.782, 0.759, -1.389)
H17: at (1.980, -0.709, 0.600)
H18: at (1.548, -2.924, 1.567)
H19: at (-0.307, -4.308, 0.629)
H20: at (-1.684, -3.438, -1.244)
H21: at (-1.184, -1.224, -2.222)

Relaxed:
F1: at (0.513, 4.344, 1.547)
C2: at (-0.683, 3.817, 1.751)
F3: at (-0.556, 2.828, 2.620)
F4: at (-1.485, 4.733, 2.245)
O5: at (-1.253, 3.390, 0.578)
C6: at (-0.571, 2.456, -0.067)
C7: at (0.001, 1.613, -0.701)
C8: at (0.693, 0.555, -1.441)
C9: at (0.420, -0.819, -0.872)
C10: at (1.180, -1.303, 0.190)
C11: at (0.915, -2.555, 0.733)
C12: at (-0.116, -3.334, 0.219)
C13: at (-0.878, -2.857, -0.842)
C14: at (-0.610, -1.604, -1.384)
H15: at (0.380, 0.595, -2.484)
H16: at (1.766, 0.757, -1.424)
H17: at (1.980, -0.697, 0.594)
H18: at (1.513, -2.921, 1.555)
H19: at (-0.323, -4.307, 0.641)
H20: at (-1.680, -3.457, -1.246)
H21: at (-1.206, -1.234, -2.207)

CS[C@H](Cc1ccc(C)cc1)C(=O)O

564.4 kJ/mol higher:
C1: at (-2.583, -1.408, 3.176)
S2: at (-0.585, -1.521, 3.435)
C3: at (-0.268, -1.057, 1.964)
C4: at (-0.705, 0.270, 1.263)
C5: at (0.053, 0.803, 0.153)
C6: at (1.400, 1.214, 0.109)
C7: at (2.060, 1.627, -1.105)
C8: at (1.332, 1.337, -2.249)
C9: at (2.087, 1.853, -3.548)
C10: at (0.043, 0.861, -2.278)
C11: at (-0.498, 0.530, -1.170)
C12: at (-0.588, -2.165, 0.775)
O13: at (-1.730, -2.107, 0.214)
O14: at (0.223, -3.010, 0.544)
H15: at (-2.811, -1.835, 2.375)
H16: at (-2.992, -1.702, 4.106)
H17: at (-2.834, -0.337, 3.131)
H18: at (0.896, -1.208, 1.817)
H19: at (-1.680, 0.379, 1.289)
H20: at (-0.257, 1.077, 2.248)
H21: at (1.936, 1.427, 1.045)
H22: at (3.043, 2.093, -1.105)
H23: at (3.265, 1.822, -3.457)
H24: at (1.903, 2.879, -3.763)
H25: at (1.827, 1.347, -4.330)
H26: at (-0.307, 0.792, -3.336)
H27: at (-1.568, 0.162, -1.245)
H28: at (-0.191, -3.751, 0.004)

Relaxed:
C1: at (-2.550, -1.394, 3.258)
S2: at (-0.765, -1.598, 3.411)
C3: at (-0.196, -1.102, 1.756)
C4: at (-0.611, 0.311, 1.351)
C5: at (0.075, 0.738, 0.080)
C6: at (1.367, 1.261, 0.117)
C7: at (2.025, 1.618, -1.052)
C8: at (1.412, 1.463, -2.296)
C9: at (2.116, 1.876, -3.558)
C10: at (0.122, 0.938, -2.330)
C11: at (-0.539, 0.580, -1.160)
C12: at (-0.687, -2.132, 0.771)
O13: at (-1.774, -2.120, 0.247)
O14: at (0.216, -3.104, 0.555)
H15: at (-2.938, -1.972, 2.424)
H16: at (-2.967, -1.776, 4.187)
H17: at (-2.824, -0.349, 3.151)
H18: at (0.888, -1.176, 1.825)
H19: at (-1.692, 0.339, 1.217)
H20: at (-0.351, 0.982, 2.170)
H21: at (1.863, 1.395, 1.071)
H22: at (3.029, 2.023, -1.001)
H23: at (3.191, 1.728, -3.473)
H24: at (1.945, 2.932, -3.770)
H25: at (1.758, 1.305, -4.412)
H26: at (-0.373, 0.804, -3.284)
H27: at (-1.537, 0.165, -1.209)
H28: at (-0.200, -3.735, -0.045)